Computed bond strengths (gas phase, 298.15 K, some bonds left out, ±0.5 kcal/mol)

CC1CCCC(Cl)C1

bond,radicals formed,bond dissociation enthalpy (kcal/mol)
C-H,[CH2]C1CCCC(Cl)C1 + [H],101.9
C-H,CC1[CH]C(Cl)CCC1 + [H],100.3
C-H,CC1[CH]CCC(Cl)C1 + [H],99.6
C-H,CC1C[CH]CC(Cl)C1 + [H],99.0
C-H,CC1CC[CH]C(Cl)C1 + [H],98.3
C-H,C[C]1CCCC(Cl)C1 + [H],97.3
C-H,CC1CCC[C](Cl)C1 + [H],96.6
C-C,[CH3] + ClC1C[CH]CCC1,89.3
C-Cl,CC1C[CH]CCC1 + [Cl],86.3

Cc1cccc(NCC(=O)O)c1

bond,radicals formed,bond dissociation enthalpy (kcal/mol)
C-H,Cc1[c]ccc(NCC(=O)O)c1 + [H],113.6
C-H,Cc1cc[c]c(NCC(=O)O)c1 + [H],113.0
C-H,Cc1[c]c(NCC(=O)O)ccc1 + [H],112.6
C-H,Cc1c[c]cc(NCC(=O)O)c1 + [H],112.3
C-O,Cc1cccc(NC[C]=O)c1 + [OH],110.6
C-C,[CH3] + O=C(O)CNc1c[c]ccc1,102.9
C-N,Cc1c[c]ccc1 + [NH]CC(=O)O,100.6
C-H,[CH2]c1cccc(NCC(=O)O)c1 + [H],89.5
N-H,Cc1cccc([N]CC(=O)O)c1 + [H],87.4
C-C,[CH2]Nc1cccc(C)c1 + O=[C]O,83.7
C-H,Cc1cccc(N[CH]C(=O)O)c1 + [H],78.1
C-N,Cc1cccc([NH])c1 + [CH2]C(=O)O,68.9

CC(C)(C)CC(O)CCN

bond,radicals formed,bond dissociation enthalpy (kcal/mol)
O-H,CC(C)(C)CC([O])CCN + [H],107.9
C-H,[CH2]C(C)(C)CC(O)CCN + [H],102.3
C-H,CC(C)(C)CC(O)[CH]CN + [H],101.0
N-H,CC(C)(C)CC(O)CC[NH] + [H],100.5
C-H,CC(C)(C)[CH]C(O)CCN + [H],99.6
C-O,CC(C)(C)C[CH]CCN + [OH],97.4
C-H,CC(C)(C)CC(O)C[CH]N + [H],92.6
C-H,CC(C)(C)C[C](O)CCN + [H],91.1
C-C,CC(C)(C)C[CH]O + [CH2]CN,88.6
C-N,[CH2]CC(O)CC(C)(C)C + [NH2],88.1
C-C,[CH3] + C[C](C)CC(O)CCN,86.3
C-C,[CH2]C(O)CC(C)(C)C + [CH2]N,86.0
C-C,C[C](C)C + [CH2]C(O)CCN,85.9
C-C,[CH2]C(C)(C)C + NCC[CH]O,83.6

CC(=O)OCCC(C)S(C)(=O)=O

bond,radicals formed,bond dissociation enthalpy (kcal/mol)
C-H,[CH2]S(=O)(=O)C(C)CCOC(C)=O + [H],104.4
C-H,[CH2]C(CCOC(C)=O)S(C)(=O)=O + [H],101.8
C-O,C[C]=O + CC(CC[O])S(C)(=O)=O,100.2
C-H,[CH2]C(=O)OCCC(C)S(C)(=O)=O + [H],98.5
C-H,CC(=O)O[CH]CC(C)S(C)(=O)=O + [H],98.0
C-H,CC(=O)OC[CH]C(C)S(C)(=O)=O + [H],96.4
C-H,C[C](CCOC(C)=O)S(C)(=O)=O + [H],96.1
C-C,[CH3] + CC(CCO[C]=O)S(C)(=O)=O,94.8
C-C,[CH2]COC(C)=O + C[CH]S(C)(=O)=O,90.6
C-C,CC(=O)OCC[CH]S(C)(=O)=O + [CH3],89.9
C-O,CC([O])=O + [CH2]CC(C)S(C)(=O)=O,89.4
C-C,[CH2]OC(C)=O + [CH2]C(C)S(C)(=O)=O,88.5
C-S,C[CH]CCOC(C)=O + C[S](=O)=O,71.4
C-S,CC(=O)OCCC(C)[S](=O)=O + [CH3],70.3

CC(=O)C1CC(=O)N([N+](=O)[O-])C1

bond,radicals formed,bond dissociation enthalpy (kcal/mol)
C-H,[CH2]C(=O)C1CC(=O)N([N+](=O)[O-])C1 + [H],96.0
C-H,CC(=O)C1[CH]N([N+](=O)[O-])C(=O)C1 + [H],95.0
C-H,CC(=O)C1[CH]C(=O)N([N+](=O)[O-])C1 + [H],94.7
C-H,CC(=O)[C]1CC(=O)N([N+](=O)[O-])C1 + [H],89.4
C-C,[CH3] + O=[C]C1CC(=O)N([N+](=O)[O-])C1,86.1
C-C,C[C]=O + O=C1C[CH]CN1[N+](=O)[O-],80.6
N-N,CC(=O)C1C[N]C(=O)C1 + O=[N+][O-],45.5

NC(C=O)C(=O)NCCc1ccccc1

bond,radicals formed,bond dissociation enthalpy (kcal/mol)
C-H,NC(C=O)C(=O)NCCc1cc[c]cc1 + [H],112.9
C-H,NC(C=O)C(=O)NCCc1c[c]ccc1 + [H],112.6
C-H,NC(C=O)C(=O)NCCc1[c]cccc1 + [H],112.6
N-H,NC(C=O)C(=O)[N]CCc1ccccc1 + [H],111.8
C-C,[CH2]CNC(=O)C(N)C=O + [c]1ccccc1,105.0
C-N,[NH]C(=O)C(N)C=O + [CH2]Cc1ccccc1,103.7
C-N,NC([C]=O)C=O + [NH]CCc1ccccc1,103.6
N-H,[NH]C(C=O)C(=O)NCCc1ccccc1 + [H],102.1
C-H,NC(C=O)C(=O)N[CH]Cc1ccccc1 + [H],93.6
C-H,NC([C]=O)C(=O)NCCc1ccccc1 + [H],92.8
C-H,NC(C=O)C(=O)NC[CH]c1ccccc1 + [H],89.6
C-N,[NH2] + O=C[CH]C(=O)NCCc1ccccc1,80.2
C-H,N[C](C=O)C(=O)NCCc1ccccc1 + [H],77.4
C-C,[CH2]NC(=O)C(N)C=O + [CH2]c1ccccc1,72.5
C-C,N[CH]C(=O)NCCc1ccccc1 + [CH]=O,69.1
C-C,N[CH]C=O + O=[C]NCCc1ccccc1,66.9

C#CC(C=C)C=O

bond,radicals formed,bond dissociation enthalpy (kcal/mol)
C-H,[C]#CC(C=C)C=O + [H],133.6
C-H,[CH]=CC(C#C)C=O + [H],112.6
C-H,C#CC([C]=C)C=O + [H],110.3
C-C,[C]#C + C=C[CH]C=O,102.7
C-H,C#CC([C]=O)C=C + [H],90.8
C-C,C#C[CH]C=O + [CH]=C,82.3
C-H,C#C[C](C=C)C=O + [H],71.8
C-C,C#C[CH]C=C + [CH]=O,60.0

COC(=O)CNCC(C)C

bond,radicals formed,bond dissociation enthalpy (kcal/mol)
C-H,[CH2]C(C)CNCC(=O)OC + [H],101.6
C-O,C[O] + CC(C)CNC[C]=O,99.7
C-H,[CH2]OC(=O)CNCC(C)C + [H],99.5
C-H,COC(=O)CNC[C](C)C + [H],97.2
N-H,COC(=O)C[N]CC(C)C + [H],96.8
C-H,COC(=O)CN[CH]C(C)C + [H],92.6
C-C,C[CH]CNCC(=O)OC + [CH3],88.7
C-C,CO[C]=O + [CH2]NCC(C)C,85.9
C-N,COC(=O)C[NH] + [CH2]C(C)C,83.3
C-C,[CH2]NCC(=O)OC + C[CH]C,80.9
C-H,COC(=O)[CH]NCC(C)C + [H],79.1
C-N,[CH2]C(=O)OC + CC(C)C[NH],78.6